Geometry (calculated, isolated molecules, Å, at the energy minimum):

**C[P@](CNN)[C@H]1CC[C@@H](C(=O)Nc2cncc(NO)c2Br)C1, C13H21BrN5O2P**

Rotational constants (GHz): 0.361, 0.143, 0.126

43
C[P@](CNN)[C@H]1CC[C@@H](C(=O)Nc2cncc(NO)c2Br)C1 C13H21BrN5O2P
H 1.587 0.688 3.330
H -1.097 2.442 0.565
C 1.623 2.246 -2.211
H 3.262 -0.081 1.892
P -1.458 -0.465 3.192
H 0.605 2.608 -5.280
C -2.276 -0.406 1.523
O -0.603 0.767 -6.254
H 0.261 -2.970 1.875
H -1.404 1.190 -6.573
C 2.273 -0.251 1.476
H 0.577 1.056 1.959
N 1.495 2.770 -3.425
H 0.241 0.319 -0.020
H -3.218 -2.014 3.833
C -2.143 -2.104 3.680
H -2.150 0.471 -0.292
N -1.729 1.870 1.109
H -0.904 -0.581 -4.860
H -2.237 -1.389 1.049
N 1.102 0.577 -0.503
H -1.956 -2.883 2.940
C 0.517 -1.944 1.611
C 0.688 2.168 -4.299
N -1.659 0.538 0.595
N -0.931 0.431 -4.915
C -0.026 1.007 -4.006
H -3.333 -0.172 1.709
Br -0.734 -1.164 -2.311
H 2.588 -2.304 2.078
H 0.653 -1.414 3.675
O 3.368 0.728 -0.415
C 2.008 -1.770 1.324
H -0.065 -1.675 0.728
C 0.961 1.084 -1.802
C 0.137 0.460 -2.734
H -2.664 2.252 1.002
H 2.309 -2.148 0.348
H 2.284 2.745 -1.519
H -1.700 -2.403 4.629
C 0.269 -0.957 2.756
C 2.320 0.415 0.115
C 1.161 0.262 2.424

**CSCCCCC(C)=O, C7H14OS**

Rotational constants (GHz): 2.602, 0.658, 0.574

23
CSCCCCC(C)=O C7H14OS
C -0.224 0.272 -1.195
H 0.476 -3.731 -0.107
H -1.136 0.645 -0.731
C -0.424 2.224 2.025
H 1.900 0.454 -0.922
C -0.270 -1.246 -1.246
C -0.539 -3.402 0.118
H 1.102 2.758 -1.313
C 1.043 2.308 -0.320
H -1.022 -1.592 -1.962
S -0.398 3.089 0.444
O -0.930 -1.251 1.054
H -1.202 2.696 2.621
H -0.834 -3.763 1.098
C -0.608 -1.897 0.080
H 1.936 2.609 0.229
C 0.983 0.789 -0.427
H -0.200 0.666 -2.213
H 0.991 0.354 0.573
H 0.529 2.336 2.540
H -1.190 -3.826 -0.646
H -0.663 1.171 1.898
H 0.679 -1.664 -1.596